Relaxed molecules: calculated positions (Å); atoms in the order of the SMILES, hydrogens last

## C=C[C@H](OC(=O)CC(C)=O)Oc1ccccc1

Double bonds: C1=C2, C5=O6, C8=O10
Aromatic bonds: C12:C13, C12:C17, C13:C14, C14:C15, C15:C16, C16:C17

Angles: C1–C2–C3 122°, C2–C3–O4 109°, C2–C3–O11 108°, O4–C3–O11 107°, C3–O4–C5 118°, O4–C5–O6 125°, O4–C5–C7 110°, O6–C5–C7 125°, C5–C7–C8 114°, C7–C8–C9 117°, C7–C8–O10 120°, C9–C8–O10 123°, C3–O11–C12 118°, O11–C12–C13 115°, O11–C12–C17 124°, C13–C12–C17 120°, C12–C13–C14 120°, C13–C14–C15 120°, C14–C15–C16 119°, C15–C16–C17 121°, C12–C17–C16 119°

C3 [C@H]: H21, O4, O11 anticlockwise seen from C2

atom	x (Å)	y (Å)	z (Å)
C1	-3.566	-1.650	-1.687
C2	-2.292	-1.855	-1.369
C3	-1.517	-0.875	-0.562
O4	-0.463	-0.333	-1.387
C5	-0.507	0.980	-1.691
O6	-1.356	1.743	-1.310
C7	0.645	1.339	-2.592
C8	1.994	0.801	-2.125
C9	2.410	1.137	-0.719
O10	2.692	0.165	-2.878
O11	-0.906	-1.563	0.482
C12	-0.247	-0.830	1.441
C13	0.642	-1.556	2.230
C14	1.348	-0.918	3.240
C15	1.173	0.446	3.467
C16	0.284	1.159	2.677
C17	-0.433	0.532	1.658
H18	-4.091	-0.764	-1.355
H19	-4.116	-2.360	-2.287
H20	-1.750	-2.733	-1.694
H21	-2.142	-0.053	-0.218
H22	0.684	2.424	-2.657
H23	0.452	0.925	-3.581
H24	1.761	0.622	-0.008
H25	3.439	0.830	-0.560
H26	2.302	2.207	-0.537
H27	0.768	-2.610	2.034
H28	2.038	-1.487	3.846
H29	1.727	0.943	4.252
H30	0.139	2.217	2.842
H31	-1.107	1.116	1.050

## O[C@H](CF)C1CCC1

Angles: O1–C2–C3 110°, O1–C2–C5 108°, C3–C2–C5 111°, C2–C3–F4 109°, C2–C5–C6 118°, C2–C5–C8 118°, C6–C5–C8 88°, C5–C6–C7 88°, C6–C7–C8 88°, C5–C8–C7 88°

C2 [C@H]: H10, C3, C5 anticlockwise seen from O1

atom	x (Å)	y (Å)	z (Å)
O1	0.803	-0.913	1.935
C2	0.037	-0.954	0.744
C3	0.354	-2.200	-0.044
F4	0.042	-3.315	0.732
C5	0.356	0.284	-0.054
C6	-0.037	1.653	0.540
C7	-0.428	2.106	-0.884
C8	-0.526	0.617	-1.279
H9	0.641	-1.731	2.412
H10	-1.034	-0.958	0.984
H11	-0.235	-2.255	-0.959
H12	1.418	-2.247	-0.274
H13	1.413	0.280	-0.324
H14	-0.913	1.553	1.181
H15	0.728	2.213	1.071
H16	0.408	2.591	-1.387
H17	-1.317	2.721	-0.998
H18	-0.171	0.319	-2.264
H19	-1.540	0.239	-1.136

## COC(O)(Cc1ccccc1)OC

Aromatic bonds: C6:C7, C6:C11, C7:C8, C8:C9, C9:C10, C10:C11

Angles: C1–O2–C3 115°, O2–C3–O4 111°, O2–C3–C5 105°, O2–C3–O12 112°, O4–C3–C5 110°, O4–C3–O12 104°, C5–C3–O12 114°, C3–C5–C6 114°, C5–C6–C7 121°, C5–C6–C11 121°, C7–C6–C11 118°, C6–C7–C8 121°, C7–C8–C9 120°, C8–C9–C10 119°, C9–C10–C11 120°, C6–C11–C10 121°, C3–O12–C13 115°

atom	x (Å)	y (Å)	z (Å)
C1	0.073	-2.618	-2.622
O2	-0.093	-2.332	-1.240
C3	-0.211	-0.977	-0.940
O4	-1.219	-0.379	-1.692
C5	-0.562	-0.924	0.545
C6	-0.585	0.466	1.117
C7	0.416	0.893	1.988
C8	0.406	2.178	2.519
C9	-0.617	3.059	2.188
C10	-1.629	2.641	1.328
C11	-1.614	1.355	0.800
O12	0.950	-0.266	-1.285
C13	2.156	-0.764	-0.731
H14	0.926	-2.080	-3.038
H15	-0.825	-2.359	-3.181
H16	0.251	-3.686	-2.688
H17	-0.790	0.265	-2.261
H18	0.144	-1.550	1.088
H19	-1.541	-1.393	0.632
H20	1.208	0.210	2.265
H21	1.191	2.488	3.195
H22	-0.630	4.057	2.600
H23	-2.435	3.315	1.075
H24	-2.402	1.034	0.134
H25	2.299	-1.815	-0.980
H26	2.176	-0.645	0.351
H27	2.954	-0.171	-1.167

## CC#C[C@H](C=O)CCC

Double bond: C5=O6
Triple bond: C2#C3

Angles: C1–C2–C3 179°, C2–C3–C4 178°, C3–C4–C5 108°, C3–C4–C7 113°, C5–C4–C7 112°, C4–C5–O6 124°, C4–C7–C8 113°, C7–C8–C9 112°

C4 [C@H]: H13, C5, C7 anticlockwise seen from C3

atom	x (Å)	y (Å)	z (Å)
C1	-3.285	-1.538	0.632
C2	-2.193	-0.575	0.527
C3	-1.284	0.215	0.450
C4	-0.208	1.199	0.309
C5	-0.796	2.466	-0.296
O6	-0.283	3.085	-1.192
C7	0.989	0.679	-0.482
C8	1.684	-0.489	0.201
C9	2.871	-0.994	-0.603
H10	-3.585	-1.669	1.669
H11	-4.150	-1.201	0.066
H12	-2.979	-2.507	0.240
H13	0.122	1.485	1.317
H14	-1.749	2.794	0.154
H15	1.689	1.504	-0.623
H16	0.650	0.386	-1.477
H17	2.015	-0.178	1.195
H18	0.965	-1.297	0.352
H19	3.367	-1.825	-0.103
H20	2.554	-1.337	-1.589
H21	3.607	-0.203	-0.750

## CC(=O)O[C@H](C[S@@](C)=O)[N+](=O)[O-]

Double bonds: C2=O3, S7=O9, N10=O11

Angles: C1–C2–O3 128°, C1–C2–O4 110°, O3–C2–O4 122°, C2–O4–C5 115°, O4–C5–C6 110°, O4–C5–N10 110°, C6–C5–N10 108°, C5–C6–S7 111°, C6–S7–C8 99°, C6–S7–O9 106°, C8–S7–O9 107°, C5–N10–O11 115°, C5–N10–O12 118°, O11–N10–O12 127°

C5 [C@H]: H16, C6, N10 anticlockwise seen from O4

atom	x (Å)	y (Å)	z (Å)
C1	-2.833	0.534	0.364
C2	-1.457	1.068	0.582
O3	-1.148	2.183	0.881
O4	-0.524	0.072	0.401
C5	0.790	0.464	0.624
C6	1.738	-0.598	0.126
S7	1.889	-0.547	-1.694
C8	0.443	-1.527	-2.108
O9	1.596	0.851	-2.088
N10	1.027	0.626	2.124
O11	2.102	1.114	2.424
O12	0.163	0.251	2.891
H13	-3.548	1.344	0.444
H14	-3.039	-0.225	1.116
H15	-2.899	0.064	-0.614
H16	1.006	1.440	0.194
H17	2.733	-0.374	0.507
H18	1.434	-1.594	0.444
H19	0.397	-1.541	-3.195
H20	0.581	-2.538	-1.729
H21	-0.447	-1.067	-1.690

## C[S@](=O)[C@H]1COC(=O)[C@@H]1S

Double bonds: S2=O3, C7=O8

Angles: C1–S2–O3 107°, C1–S2–C4 97°, O3–S2–C4 106°, S2–C4–C5 113°, S2–C4–C9 110°, C5–C4–C9 102°, C4–C5–O6 106°, C5–O6–C7 111°, O6–C7–O8 123°, O6–C7–C9 109°, O8–C7–C9 128°, C4–C9–C7 103°, C4–C9–S10 114°, C7–C9–S10 113°

atom	x (Å)	y (Å)	z (Å)
C1	-0.745	-1.133	2.341
S2	-0.852	0.451	1.500
O3	-2.182	0.511	0.852
C4	0.328	0.063	0.171
C5	-0.123	-1.101	-0.710
O6	0.365	-0.804	-2.028
C7	0.693	0.502	-2.138
O8	1.137	0.982	-3.135
C9	0.385	1.210	-0.826
S10	1.592	2.486	-0.417
H11	-1.064	-1.927	1.669
H12	0.276	-1.290	2.689
H13	-1.421	-1.077	3.189
H14	1.305	-0.109	0.625
H15	0.303	-2.053	-0.414
H16	-1.212	-1.161	-0.740
H17	-0.614	1.643	-0.933
H18	1.829	2.807	-1.696